Computed electron affinities of radicals (gas phase, 298.15 K, machine-learned potential, ±3 kJ/mol)

| radical | anion | electron affinity (kJ/mol) |
| --- | --- | --- |
| CC=CC1CC(C[NH])C1 | CC=CC1CC(C[NH-])C1 | 78 |
| C#CC(Cc1cccc2c1CCCC2)[C](C#N)C1(N)CCCC1 | C#CC(Cc1cccc2c1CCCC2)[C-](C#N)C1(N)CCCC1 | 168 |
| C#CC(Cc1cccc2c1CCCC2)C(C#N)C1([NH])CCCC1 | C#CC(Cc1cccc2c1CCCC2)C(C#N)C1([NH-])CCCC1 | 177 |
| [CH2]S(=O)C(=C)C | C=C(C)S([CH2-])=O | 179 |
| O=C(OB(O)C1CCCN1)Oc1cccc2c1CCCC[N]2 | O=C(OB(O)C1CCCN1)Oc1cccc2c1CCCC[N-]2 | 190 |
| CC[CH]C(=O)C=CO | CC[CH-]C(=O)C=CO | 208 |
| CCCC(=O)C=C[O] | CCCC(=O)C=C[O-] | 280 |
| [O]B(OC(=O)Oc1cccc2c1CCCCN2)C1CCCN1 | O=C(OB([O-])C1CCCN1)Oc1cccc2c1CCCCN2 | 314 |
| [C]#CC(Cc1cccc2c1CCCC2)C(C#N)C1(N)CCCC1 | [C-]#CC(Cc1cccc2c1CCCC2)C(C#N)C1(N)CCCC1 | 353 |
| C=Cc1cccc2ccc(C([O])=O)cc12 | C=Cc1cccc2ccc(C(=O)[O-])cc12 | 358 |